Reaction enthalpies from bond strengths (computed, gas phase, 298.15 K, bond dissociation enthalpies in kJ/mol, machine-learned potential, ±1.8 kJ/mol):

CC[SiH2]CF + chloromethane, CCl → CCF + CC[SiH2]Cl
Broken: C-Si in CC[SiH2]CF 351.5, C-Cl in chloromethane, CCl 349.7
Formed: C-C in CCF 388.2, Si-Cl in CC[SiH2]Cl 473.1
ΔH = 701.2 - 861.3 = -160.1 kJ/mol